## Isomers of C16H24N2O (computed, isolated molecules, 298.15 K, machine-learned potential, ±0.8 kcal/mol)

isomer	relative enthalpy (kcal/mol)
O[C@H]1CCC[C@H](N[C@H]2CCc3cnccc3C2)CC1	0.0
O=C[C@H]1CCCC[C@@H]1CCC[C@@H]1CCc2c[nH]nc21	13.0
CCc1c(/N=N/C2CCCCCC2)cccc1OC	33.7
C#C[C@H]1[C@H]2CCN[C@@H]2[C@@]2(C)CCCC[C@H]2N1C(C)=O	27.5